Computed deprotonation enthalpies (gas phase, 298.15 K, machine-learned potential, ±0.5 kcal/mol)

C=COCC=CN:

ion formed: atom; deprotonation enthalpy (kcal/mol)
C=COCC=C[NH-]: N; 363.1

C=COCC=CNC(C)=O:

C=COCC=C[N-]C(C)=O: N; 348.2
C=COCC=CNC([CH2-])=O: C; 365.7